# Calculated torsional profiles (isolated molecules, the rest relaxed at each angle, atoms numbered as in the SMILES, hydrogens last, ±0.1 kcal/mol)

## CC(C)C1=C[C@@H](P(C)C)C1

{"c1_c2_c4_c5_angle_degrees": 0, "torsional_energy_kcal_per_mol": 0.0}
{"c1_c2_c4_c5_angle_degrees": 60, "torsional_energy_kcal_per_mol": 2.1}
{"c1_c2_c4_c5_angle_degrees": 120, "torsional_energy_kcal_per_mol": 0.4}
{"c1_c2_c4_c5_angle_degrees": 180, "torsional_energy_kcal_per_mol": 2.0}
{"c1_c2_c4_c5_angle_degrees": 240, "torsional_energy_kcal_per_mol": 0.0}
{"c1_c2_c4_c5_angle_degrees": 300, "torsional_energy_kcal_per_mol": 2.1}

## CN(C)/C=N/O

{"c1_n2_c4_n5_angle_degrees": 0, "torsional_energy_kcal_per_mol": 0.2}
{"c1_n2_c4_n5_angle_degrees": 60, "torsional_energy_kcal_per_mol": 5.4}
{"c1_n2_c4_n5_angle_degrees": 120, "torsional_energy_kcal_per_mol": 1.7}
{"c1_n2_c4_n5_angle_degrees": 180, "torsional_energy_kcal_per_mol": 1.7}
{"c1_n2_c4_n5_angle_degrees": 240, "torsional_energy_kcal_per_mol": 1.7}
{"c1_n2_c4_n5_angle_degrees": 300, "torsional_energy_kcal_per_mol": 5.4}